Computed deprotonation enthalpies of C=CC=NC(N)=O (gas phase, 298.15 K, ±0.019 eV)

{"ion_formed": "C=CC=NC([NH-])=O", "atom": "N", "deprotonation_enthalpy_ev": 15.588}